Geometry (computed, isolated molecules, Å, at the energy minimum)

**C/C(=C/c1cnnnc1)[C@@H]1c2nc(O)[nH]c2CCCC[C@@H]1OCO, C16H21N5O3**

Rotational constants (GHz): 0.306, 0.177, 0.160

45
C/C(=C/c1cnnnc1)[C@@H]1c2nc(O)[nH]c2CCCC[C@@H]1OCO C16H21N5O3
N -1.7189 3.2973 -2.2761
C 1.0534 0.3512 -0.2376
H -1.7150 0.3599 1.8159
H 0.9178 -3.9954 1.3700
N -2.8479 3.4413 -2.9477
H -0.1830 2.0837 -1.6783
H 4.5441 -0.0907 -1.3805
H 0.0936 -0.1470 3.9084
C -0.4483 -0.9707 -1.7347
H -1.1983 -0.9543 -3.6779
H 1.2451 1.9331 3.3706
H 0.7354 3.2898 1.4395
H -0.4940 2.1398 3.3345
N 2.2107 -0.1285 -0.8462
H -1.0342 0.5106 -0.3474
H -0.5698 2.2447 0.9482
C -0.6547 -1.2038 0.7972
H 3.2380 2.4141 0.7487
C 0.4258 2.2440 1.3976
H -0.8369 -3.7286 1.1280
H -1.5442 -1.1232 2.7230
H -0.4246 -3.0666 -1.2552
H -3.3001 0.4453 -4.1136
N -3.3813 2.4239 -3.6071
N 2.6899 1.6616 0.3745
C 0.0774 -3.3327 1.5753
C 0.0920 -2.3593 -1.9049
H 0.6294 -3.0102 3.3934
H 1.1056 -0.3212 2.4973
C 0.1889 0.1442 2.8613
C 1.3190 1.4631 0.5043
C -1.1227 2.1038 -2.2150
O 0.4228 -2.1106 1.0006
C 3.1399 0.6890 -0.4487
C -2.8038 1.2253 -3.5499
C -1.0064 -0.4306 2.0794
C -1.0717 -0.3764 -2.7683
C 0.3420 1.6638 2.8176
C -0.2929 -0.2915 -0.3899
O 4.4390 0.6550 -0.7818
O -0.1858 -3.2612 2.9530
H -0.0269 -2.6888 -2.9352
H -1.5432 -1.7803 0.5069
C -1.6516 0.9665 -2.8154
H 1.1460 -2.3791 -1.6340

**C/C(=C/c1cnnnc1)[C@@H]1c2nc(O)[nH]c2CCCC[C@H]1OCO, C16H21N5O3**

Rotational constants (GHz): 0.266, 0.200, 0.165

45
C/C(=C/c1cnnnc1)[C@@H]1c2nc(O)[nH]c2CCCC[C@H]1OCO C16H21N5O3
O 0.9641 -1.1729 1.7304
N -1.5795 -1.0871 -2.0971
H 0.0141 0.6687 0.3074
C -1.4866 1.8538 1.9425
H -3.3634 -1.6734 1.4232
H 2.6023 0.3913 -2.6889
C -2.1932 3.0476 1.8940
H 1.5415 -1.4975 -1.5656
C -2.1305 0.5528 1.7231
C -0.1099 0.6366 -2.2516
O 2.4063 -2.9829 2.1107
H 1.1780 -2.0625 3.4929
H -1.8338 -2.5386 1.2949
H -2.6436 -2.0038 -0.1705
C -0.7510 -0.2093 -1.3987
C 1.1992 -2.3506 2.4422
C 2.5357 0.1475 -0.5506
H 3.0893 1.8096 -1.7815
C 0.6123 -1.3467 0.3528
N -0.5512 0.2686 -3.5191
N 0.4104 3.2210 2.4462
C 2.3585 0.9988 -1.8128
H 2.2328 0.7256 0.3270
H -2.6308 -1.9593 -4.0681
C 1.8382 -1.2268 -0.5503
C -1.4260 -0.7442 -3.3424
N -0.3260 4.3142 2.3289
H -0.3386 0.7135 -4.3931
H 0.5100 1.1700 2.4099
H 1.0129 2.3344 -2.8404
H 0.4226 -3.0884 2.2350
H 3.6072 -0.0163 -0.4307
C -0.4554 -0.2834 0.0653
N -1.6229 4.2390 2.0793
C -1.6849 -0.4362 0.9316
H -3.0721 0.4087 2.2425
H -3.2559 3.0696 1.6885
C -2.4329 -1.7342 0.8623
C 0.9735 1.6294 -2.0072
O -2.0431 -1.2776 -4.4075
H 3.1250 -2.4114 2.3912
H 2.5359 -1.9926 -0.2163
C -0.1464 2.0203 2.2733
H 0.1848 -2.3461 0.2207
H 0.7230 2.2207 -1.1233

**C/C(=C\c1cnnnc1)[C@@H]1c2nc(O)[nH]c2CCCC[C@@H]1OCO, C16H21N5O3**

Rotational constants (GHz): 0.428, 0.142, 0.130

45
C/C(=C\c1cnnnc1)[C@@H]1c2nc(O)[nH]c2CCCC[C@@H]1OCO C16H21N5O3
H -1.0698 1.9592 -3.3542
H -1.0186 -3.1683 1.3471
H 1.1562 2.3319 -0.2556
H 2.5868 -0.1022 3.6569
C -0.0432 0.0054 0.3954
H -1.0361 -0.8372 2.9077
C -0.7134 -1.6567 -2.1345
O 0.1529 -0.6654 -2.6086
O -0.3583 -2.1268 -0.8645
H 1.0142 -0.7974 -2.1775
C 1.4349 -0.1976 0.4451
N 2.2412 -0.4753 -0.6614
H 4.2353 -0.8285 1.7740
O 4.5290 -1.0574 -0.8153
H -2.5573 0.5667 -0.2801
C -0.7340 -1.3729 0.2796
C 1.7098 -0.2502 3.0230
H -4.2085 2.6486 -0.5284
H 4.3149 -1.0367 -1.7530
C -0.3605 -2.3042 1.4349
C -3.6736 2.8053 -1.4568
C -2.4696 2.1659 -1.7205
H -1.8194 -1.2241 0.2678
H 1.0953 1.6034 -1.8472
C -0.4231 -1.7422 2.8655
C -1.8568 1.2182 -0.7894
H 0.7803 -1.3496 4.5976
N -3.6727 3.9052 -3.4739
N -2.5506 3.2986 -3.8251
H -0.3121 0.3654 1.3935
H 0.6464 -2.6702 1.2275
H -0.9406 -2.4685 3.4925
H 1.5602 -2.3670 3.4031
C 0.9364 -1.4775 3.5243
C -0.5399 1.0863 -0.5585
H -1.7219 -1.2332 -2.1335
H 1.0895 0.6393 3.1556
C 0.4836 2.0555 -1.0692
H 0.0254 2.9612 -1.4575
C -1.9622 2.4462 -2.9843
C 3.4071 -0.7491 -0.1520
N -4.2489 3.6532 -2.3093
N 3.4266 -0.6915 1.1960
H -0.6790 -2.5387 -2.7751
C 2.1445 -0.3268 1.5986

**C/C(=C\c1cnnnc1)[C@@H]1c2nc(O)[nH]c2CCCC[C@H]1OCO, C16H21N5O3**

Rotational constants (GHz): 0.294, 0.161, 0.113

45
C/C(=C\c1cnnnc1)[C@@H]1c2nc(O)[nH]c2CCCC[C@H]1OCO C16H21N5O3
C -1.1444 0.1542 -2.4691
H 0.8081 -1.2878 -3.7487
C -3.3034 -1.0368 -1.6815
O 1.2335 -0.2207 -2.0218
N 5.0687 0.8144 3.9442
H -2.0173 -2.0287 -0.2449
H -3.9618 -1.8567 -1.9750
C 1.0836 -1.1320 1.1914
H 1.3082 -2.2412 -2.3219
H -4.2134 0.2277 1.6221
H 0.2174 1.6812 -0.6254
N 4.8586 -0.1596 3.0765
C -0.0673 -0.2511 -1.4468
O 2.7623 -1.2157 -3.3750
C 3.0459 1.0562 2.0958
H 1.6141 -1.2588 2.1317
N -1.5165 1.8591 1.3347
H -0.6243 0.3807 -3.4004
H 1.5352 -1.7980 0.4526
C -2.7059 1.6780 1.8199
H -0.2576 -1.2763 -1.1054
H 3.3578 -1.1440 -2.6251
C 1.9542 1.2314 1.1393
C 1.0976 0.2902 0.7164
C -1.3128 0.7710 0.4859
C -2.4038 -0.0539 0.4884
N 4.3504 1.9269 3.9062
C 3.3743 2.0522 3.0091
O -3.3513 2.4635 2.6935
N -3.3045 0.5615 1.3585
C -2.8198 -1.2898 -0.2451
H -2.6812 -0.7127 -3.6919
H 2.8335 2.9896 3.0381
H -3.6344 -1.7450 0.3224
C -2.2026 -0.9168 -2.7324
C -0.0065 0.6819 -0.2428
C 3.8842 -0.0485 2.1714
H 3.8027 -0.8767 1.4815
H -1.7055 -1.8865 -2.8403
H -2.7500 3.1835 2.9062
H 0.0524 -1.4571 1.3401
C 1.4720 -1.3082 -2.8815
H -3.9108 -0.1284 -1.6873
H -1.6254 1.0815 -2.1518
H 1.8059 2.2463 0.7879

**C/C(=C/c1coc(C(=O)F)c1Cl)[C@@H]1CCCC[C@H]1CS(N)(=O)=O, C15H19ClFNO4S**

Rotational constants (GHz): 0.325, 0.114, 0.100

42
C/C(=C/c1coc(C(=O)F)c1Cl)[C@@H]1CCCC[C@H]1CS(N)(=O)=O C15H19ClFNO4S
C 3.7174 -4.7159 -0.4834
H 0.6839 1.4188 2.2769
S 0.8268 3.5343 -0.9572
C -0.6393 -0.0611 0.3729
C -0.1966 -1.6466 -1.5202
C -1.6228 -0.0254 2.7091
H -2.3084 1.9918 2.4295
F 4.2664 -4.7961 -1.7067
H 1.7179 1.7081 0.1233
H -1.3156 1.9591 0.0473
H -0.7512 -0.5324 3.1357
H -0.1711 3.7478 -2.9271
H -2.4850 -0.3169 3.3102
C -0.2282 1.8935 1.8980
O 0.5476 4.3981 0.1470
H -1.9419 -1.5622 1.2143
C -0.4226 1.4636 0.4424
H -2.7364 -0.0388 0.8733
C 2.5351 -3.8690 -0.5019
H -0.3871 -1.9305 -2.5490
O 1.8890 -3.7275 0.6848
H -0.0710 2.9694 1.9431
C 0.7804 1.8480 -0.4186
H 0.8366 1.2618 -1.3367
H 0.2687 -0.5185 0.7794
H -1.2326 1.7977 3.8012
H 0.2068 -2.7318 1.3187
O 2.0099 3.6888 -1.7418
C -0.8401 -0.5731 -1.0309
H -1.0973 4.3638 -1.6757
C -1.8156 -0.4784 1.2678
Cl 2.2854 -2.9807 -3.1049
C -1.4042 1.4800 2.7724
O 4.1815 -5.2829 0.4461
H -1.5205 1.1819 -2.0839
H -2.8076 0.2001 -1.4111
C 0.8388 -2.9097 0.4677
H -1.9515 -0.3520 -2.8520
C 0.7734 -2.4937 -0.8324
C 1.8873 -3.1406 -1.4604
C -1.8307 0.1528 -1.8960
N -0.4755 3.6243 -1.9714

**C/C(=C\c1coc(C(=O)F)c1Cl)[C@@H]1CCCC[C@@H]1CS(N)(=O)=O, C15H19ClFNO4S**

Rotational constants (GHz): 0.380, 0.126, 0.101

42
C/C(=C\c1coc(C(=O)F)c1Cl)[C@@H]1CCCC[C@@H]1CS(N)(=O)=O C15H19ClFNO4S
H -1.1979 2.0548 -0.0581
C 1.4866 1.8929 2.8757
Cl -1.0657 -0.7279 -2.9844
H 2.0460 -0.8114 3.1740
C 0.1026 0.2868 1.5219
H -4.3653 1.9930 -0.5980
O 3.8218 -1.9090 -0.1635
F -5.3383 0.0618 -4.6802
H -0.7112 -1.9768 -0.1510
H 1.4175 -2.7344 -2.1712
C -1.4511 -1.3814 0.3865
H 0.8339 2.2072 0.8503
O 3.1299 -0.9240 -2.3449
C 1.8849 -0.1482 -0.2260
C -4.0833 -0.3214 -4.3939
C 0.4470 1.7531 1.7681
H 2.0739 -3.4928 -0.8304
C -1.0009 0.0450 0.5194
H 2.5687 0.7009 -0.2089
C 2.4313 -0.3529 2.2586
C 2.7503 1.1108 2.5423
H -2.3977 -1.4582 -0.1438
H 1.7199 2.9459 3.0371
H -1.5721 -1.8276 1.3752
H 3.4662 1.1755 3.3623
C -1.5363 1.0381 -0.2058
H 3.3322 -0.8976 1.9807
C -3.8229 1.3664 -1.2826
C 1.3717 -0.5285 1.1650
O -3.4630 -1.0186 -5.1245
N 1.6996 -2.6326 -1.2058
H -0.4586 2.3013 2.0340
H -0.2489 -0.1286 2.4757
H 1.0641 1.5139 3.8112
H 1.0717 0.0910 -0.9132
C -2.4509 0.1007 -2.4559
H 1.0881 -1.5823 1.1325
S 2.8076 -1.4172 -1.0438
C -2.5638 0.8443 -1.2388
H 3.2380 1.5656 1.6755
C -3.6392 0.2214 -3.1219
O -4.4862 1.0012 -2.3997